Calculated conformers (isolated molecules, atoms numbered as in the SMILES, hydrogens last, ±0.004 eV)

COC(=O)c1cscc1C(N)=O:

conformer  shape                                                                                                     energy above the lowest (eV)
1          C1-O2-C3-O4 0°; O2-C3-C5-C6 1°; C8-C9-C10-N11 -178°; C9-C10-N11-H18 -3°; hydrogen bond N11-H···O4 1.78 Å  0.000
2          C1-O2-C3-O4 0°; O2-C3-C5-C6 -154°; C8-C9-C10-N11 -175°; C9-C10-N11-H18 -19°                               0.183
3          C1-O2-C3-O4 6°; O2-C3-C5-C6 -150°; C8-C9-C10-N11 49°; C9-C10-N11-H18 22°                                  0.208
4          C1-O2-C3-O4 0°; O2-C3-C5-C6 -29°; C8-C9-C10-N11 -55°; C9-C10-N11-H18 -172°                                0.219

COC(=O)c1cscc1C=O:

conformer  shape                                                   energy above the lowest (eV)
1          C1-O2-C3-O4 0°; O2-C3-C5-C6 -1°; C8-C9-C10-O11 0°       0.000
2          C1-O2-C3-O4 0°; O2-C3-C5-C6 180°; C8-C9-C10-O11 0°      0.040
3          C1-O2-C3-O4 7°; O2-C3-C5-C6 -135°; C8-C9-C10-O11 -160°  0.152
4          C1-O2-C3-O4 0°; O2-C3-C5-C6 38°; C8-C9-C10-O11 -154°    0.188

COC(=O)c1cscc1Cc1ccccc1:

conformer  shape                                                                      energy above the lowest (eV)
1          C1-O2-C3-O4 0°; O2-C3-C5-C6 0°; C8-C9-C10-C11 0°; C9-C10-C11-C12 89°       0.000
2          C1-O2-C3-O4 0°; O2-C3-C5-C6 10°; C8-C9-C10-C11 -104°; C9-C10-C11-C12 55°   0.015
3          C1-O2-C3-O4 0°; O2-C3-C5-C6 9°; C8-C9-C10-C11 -102°; C9-C10-C11-C12 -122°  0.016
4          C1-O2-C3-O4 0°; O2-C3-C5-C6 -14°; C8-C9-C10-C11 107°; C9-C10-C11-C12 -56°  0.016

COC(=O)c1cscc1SC:

conformer  shape                                                  energy above the lowest (eV)
1          C1-O2-C3-O4 0°; O2-C3-C5-C6 -13°; C8-C9-S10-C11 -113°  0.000
2          C1-O2-C3-O4 2°; O2-C3-C5-C6 -170°; C8-C9-S10-C11 108°  0.044

COC(=O)c1cscc1[N+](=O)[O-]:

conformer  shape                                                  energy above the lowest (eV)
1          C1-O2-C3-O4 -6°; O2-C3-C5-C6 137°; C8-C9-N10-O11 146°  0.000
2          C1-O2-C3-O4 0°; O2-C3-C5-C6 37°; C8-C9-N10-O11 34°     0.028

COc1cscc1-c1ccccc1:

conformer  shape                               energy above the lowest (eV)
1          C1-O2-C3-C4 1°; C6-C7-C8-C9 -37°    0.000
2          C1-O2-C3-C4 107°; C6-C7-C8-C9 -39°  0.091